# Computed isomers (isolated molecules, 298.15 K)

## C13H20N4 (±3 kJ/mol)

| isomer | relative enthalpy (kJ/mol) |
| --- | --- |
| c1cc(CN[C@@]23CCCN[C@H]2CCN3)ccn1 | 0.0 |
| c1cc(CCN(C2CCC2)[C@@H]2CCN2)ncn1 | 164.0 |

## C15H23N5 (±1.3 kJ/mol)

| isomer | relative enthalpy (kJ/mol) |
| --- | --- |
| CN(C)c1cc(/N=N/[C@@H]2C[C@@H]3CCCCC[C@@H]32)ncn1 | 0.0 |
| CN(C)c1cc(/N=N/[C@@H]2C[C@@H]3CCCCC[C@H]32)ncn1 | 0.5 |
| CN(C)c1cc(/N=N/[C@@H]2C[C@H]3CCCCC[C@@H]32)ncn1 | 4.4 |

## C5H8N4O (±1.9 kJ/mol)

| isomer | relative enthalpy (kJ/mol) |
| --- | --- |
| CCNC(=O)c1nc[nH]n1 | 0.0 |
| CNc1cc(C(N)=O)[nH]n1 | 14.6 |
| CN(C)c1nc(C=O)n[nH]1 | 96.8 |
| CNc1nncc(OC)n1 | 122.4 |
| NNc1[nH]cnc1CC=O | 138.1 |
| COc1cnnc(CN)n1 | 148.3 |
| C1Cc2nn[nH]c2OCN1 | 155.4 |
| ONC1Cc2nn[nH]c2C1 | 294.5 |

## C14H16O3 (±1.1 kJ/mol)

| isomer | relative enthalpy (kJ/mol) |
| --- | --- |
| C=CO[C@@H](/C=C\CC(=O)O)Cc1ccccc1 | 0.0 |
| C=CO[C@@H](/C=C/CC(=O)O)Cc1ccccc1 | 0.2 |

## C6H7NO (±1.5 kJ/mol)

| isomer | relative enthalpy (kJ/mol) |
| --- | --- |
| CCC(=O)/C=C/C#N | 0.0 |
| C/C(C=O)=C\CC#N | 10.8 |
| N#CC/C=C/C=C/O | 44.0 |
| C=CC=C=CC(N)=O | 65.3 |
| C/C(=C\C#N)[C@@H]1CO1 | 98.6 |
| COCC=C=CC#N | 172.4 |
| C#CC/N=C/C=C\O | 174.4 |
| C#C/N=C/C=C/OC | 237.1 |

## C2H4F4O2Si (±1.7 kJ/mol)

| isomer | relative enthalpy (kJ/mol) |
| --- | --- |
| F[SiH2]OCOC(F)(F)F | 0.0 |
| FCO[SiH2]OC(F)(F)F | 45.7 |

## C11H14O2 (±1 kJ/mol)

| isomer | relative enthalpy (kJ/mol) |
| --- | --- |
| C=CC[C@H]1C=C[C@@H](C(=O)OC)C=C1 | 0.0 |
| C=CC[C@H]1C=C[C@H](C(=O)OC)C=C1 | 1.4 |

## C4H10FN3O2S (±2 kJ/mol)

| isomer | relative enthalpy (kJ/mol) |
| --- | --- |
| NS(=O)(=O)C1(F)NCCCN1 | 0.0 |
| NS(=O)(=O)[C@@H]1NCC[C@@H](F)N1 | 2.0 |